Computed positions (Å), relaxed positions (Å), forces (kJ/mol/Å, ±0.9) and work on the way back, half of force times distance (kJ/mol), distorted molecules. Atoms in the order of the SMILES, hydrogens last

## C=CC[C@@H](C=C)OC=C

21
positions, relaxed positions, forces, work
C -1.167 -1.983 1.731 -1.171 -1.986 1.743 136.1 -45.2 61.1 0.2
C -0.123 -1.722 0.933 -0.144 -1.707 0.941 -134.4 6.4 -1.3 1.5
C -0.282 -1.035 -0.377 -0.282 -1.009 -0.376 -33.0 74.2 -4.4 1.0
C 0.490 0.309 -0.390 0.465 0.328 -0.398 -180.8 103.1 53.5 3.0
C 1.954 0.144 -0.396 1.947 0.138 -0.410 -46.8 -78.6 -148.0 1.4
C 2.743 0.439 0.602 2.743 0.475 0.602 44.4 72.2 125.6 1.3
O 0.145 1.063 -1.579 0.143 1.043 -1.594 61.9 -39.3 -52.4 0.7
C -1.032 1.717 -1.667 -1.028 1.722 -1.612 -98.0 -111.5 455.9 12.1
C -1.957 1.802 -0.640 -1.951 1.821 -0.652 56.0 158.0 -419.1 4.2
H -0.999 -2.463 2.699 -1.024 -2.487 2.689 -16.3 14.4 -35.3 0.2
H -2.162 -1.753 1.459 -2.185 -1.728 1.467 -79.5 26.1 -25.0 1.1
H 0.854 -1.994 1.236 0.860 -1.979 1.248 78.8 -17.2 26.3 0.3
H -1.357 -0.863 -0.594 -1.335 -0.831 -0.591 62.6 5.6 19.3 0.8
H 0.098 -1.632 -1.187 0.120 -1.626 -1.182 28.7 -34.9 -40.0 0.1
H 0.161 0.923 0.498 0.184 0.929 0.471 39.3 -56.7 -67.2 1.2
H 2.328 -0.329 -1.305 2.352 -0.326 -1.302 10.9 12.9 16.0 0.2
H 3.804 0.277 0.564 3.806 0.293 0.567 17.5 -8.6 1.2 0.0
H 2.335 0.923 1.490 2.346 0.943 1.493 17.6 -17.8 -14.6 -0.1
H -1.154 2.229 -2.555 -1.145 2.228 -2.560 -10.7 76.5 -164.4 0.3
H -2.803 2.456 -0.875 -2.817 2.433 -0.846 22.2 -38.9 29.3 0.7
H -1.902 1.356 0.280 -1.882 1.326 0.303 23.1 -100.7 183.9 3.9

Sum of the work: 33.9 kJ/mol. Energy above the relaxed shape: 33.9 kJ/mol

## Sc1ccc(Cc2ccccc2)o1

23
positions, relaxed positions, forces, work
S -2.027 1.408 4.620 -2.026 1.435 4.609 -50.2 -29.1 -41.7 -0.2
C -1.366 1.199 3.005 -1.376 1.225 3.011 -40.9 194.7 109.0 3.1
C -0.989 2.120 2.091 -0.994 2.125 2.069 21.3 102.4 -130.2 1.6
C -0.461 1.348 0.953 -0.450 1.369 0.983 8.9 280.4 27.3 3.4
C -0.570 0.095 1.361 -0.544 0.064 1.344 135.3 -222.0 -221.5 7.1
C -0.187 -1.186 0.649 -0.184 -1.214 0.667 65.0 -18.2 131.2 1.5
C 0.381 -0.975 -0.710 0.416 -0.970 -0.691 293.7 48.3 202.1 7.2
C 1.815 -0.809 -0.852 1.793 -0.827 -0.842 -197.3 -79.6 186.1 3.8
C 2.309 -0.583 -2.076 2.346 -0.568 -2.091 358.7 59.0 -51.2 7.5
C 1.499 -0.441 -3.170 1.523 -0.445 -3.205 -4.7 46.6 -304.9 5.2
C 0.139 -0.555 -3.075 0.147 -0.584 -3.063 -55.3 -31.6 122.9 1.0
C -0.400 -0.814 -1.771 -0.402 -0.844 -1.812 -242.4 7.6 -319.6 6.7
O -1.063 -0.009 2.572 -1.098 -0.047 2.583 -65.7 -223.4 111.8 6.0
H -3.312 1.019 4.338 -3.273 1.025 4.337 69.3 19.3 10.9 1.4
H -1.101 3.220 2.135 -1.100 3.192 2.148 5.3 -101.4 14.1 1.5
H 0.001 1.752 0.037 -0.050 1.739 0.055 -51.8 -48.3 67.7 2.2
H 0.518 -1.774 1.293 0.519 -1.765 1.296 -39.1 57.5 -47.2 0.2
H -1.049 -1.808 0.574 -1.079 -1.833 0.578 -86.1 -46.0 -4.1 1.9
H 2.454 -0.926 0.032 2.436 -0.921 0.024 -29.9 10.0 -44.5 0.5
H 3.438 -0.468 -2.197 3.417 -0.464 -2.195 -162.7 -18.6 9.1 1.7
H 1.931 -0.235 -4.194 1.952 -0.249 -4.178 -33.4 -28.2 135.3 0.9
H -0.497 -0.490 -3.954 -0.499 -0.494 -3.925 7.6 6.8 28.2 0.4
H -1.506 -0.932 -1.693 -1.473 -0.950 -1.704 94.1 13.5 9.2 1.4

Sum of the work: 65.9 kJ/mol. Energy above the relaxed shape: 65.7 kJ/mol